Tautomeric equilibria, computed (gas phase, 298.15 K, ±2 kJ/mol):

{"tautomer_a": "CC(O)=NN1CCC(C(=O)O)C1", "tautomer_b": "CC(=O)NN1CCC(C(=O)O)C1", "delta_h_a_to_b_kj_per_mol": -15.7, "delta_g_a_to_b_kj_per_mol": -18.3, "b_at_equilibrium": ">99"}
{"tautomer_a": "CC(=O)NN1CCC(=C(O)O)C1", "tautomer_b": "CC(=O)NN1CCC(C(=O)O)C1", "delta_h_a_to_b_kj_per_mol": -101.6, "delta_g_a_to_b_kj_per_mol": -98.2, "b_at_equilibrium": ">99"}
{"tautomer_a": "C=C(O)NN1CCC(=C(O)O)C1", "tautomer_b": "CC(=O)NN1CCC(C(=O)O)C1", "delta_h_a_to_b_kj_per_mol": -192.4, "delta_g_a_to_b_kj_per_mol": -192.4, "b_at_equilibrium": ">99"}
{"tautomer_a": "CC(O)=NN1CCC(=C(O)O)C1", "tautomer_b": "CC(=O)NN1CCC(C(=O)O)C1", "delta_h_a_to_b_kj_per_mol": -119.3, "delta_g_a_to_b_kj_per_mol": -118.3, "b_at_equilibrium": ">99"}